Computed bond dissociation enthalpy by substituent (isolated molecules, 298.15 K, ±2 kJ/mol)

substituent: molecule; product; bond dissociation enthalpy (kJ/mol)
carbamoyl: CC(=O)C1CN(C(N)=O)CCO1; CC(=O)[C]1CN(C(N)=O)CCO1 + [H]; 354.6
acetyl: CC(=O)C1CN(C(C)=O)CCO1; CC(=O)[C]1CN(C(C)=O)CCO1 + [H]; 355.7
methoxycarbonyl: COC(=O)N1CCOC(C(C)=O)C1; COC(=O)N1CCO[C](C(C)=O)C1 + [H]; 356.9
ethynyl: C#CN1CCOC(C(C)=O)C1; C#CN1CCO[C](C(C)=O)C1 + [H]; 358.2
cyano: CC(=O)C1CN(C#N)CCO1; CC(=O)[C]1CN(C#N)CCO1 + [H]; 360.9